Bond dissociation enthalpies (calculated, gas phase, 298.15 K, ±3 kJ/mol):

**O=C(CC(=O)c1ccco1)c1ccc(Cl)cc1**

| bond | radicals formed | bond dissociation enthalpy (kJ/mol) |
| --- | --- | --- |
| C-C | O=[C]c1ccc(Cl)cc1 + [CH2]C(=O)c1ccco1 | 324.4 |
| C-C | [CH2]C(=O)c1ccc(Cl)cc1 + O=[C]c1ccco1 | 333.4 |
| C-H | O=C([CH]C(=O)c1ccco1)c1ccc(Cl)cc1 + [H] (hydrogen atom) | 394.8 |
| C-Cl | O=C(CC(=O)c1ccco1)c1cc[c]cc1 + [Cl] (chlorine atom) | 405.5 |
| C-C | O=[C]CC(=O)c1ccco1 + Clc1cc[c]cc1 | 416.2 |
| C-C | O=[C]CC(=O)c1ccc(Cl)cc1 + [c]1ccco1 | 452.8 |
| C-H | O=C(CC(=O)c1ccco1)c1[c]cc(Cl)cc1 + [H] (hydrogen atom) | 472.0 |
| C-H | O=C(CC(=O)c1ccco1)c1c[c]c(Cl)cc1 + [H] (hydrogen atom) | 479.1 |
| C-H | O=C(CC(=O)c1cc[c]o1)c1ccc(Cl)cc1 + [H] (hydrogen atom) | 500.7 |
| C-H | O=C(CC(=O)c1c[c]co1)c1ccc(Cl)cc1 + [H] (hydrogen atom) | 503.4 |
| C-H | O=C(CC(=O)c1[c]cco1)c1ccc(Cl)cc1 + [H] (hydrogen atom) | 505.9 |

**O=C(CC(=O)c1cccs1)B(O)O**

| bond | radicals formed | bond dissociation enthalpy (kJ/mol) |
| --- | --- | --- |
| C-C | O=[C]B(O)O + [CH2]C(=O)c1cccs1 | 311.6 |
| C-C | [CH2]C(=O)B(O)O + O=[C]c1cccs1 | 319.3 |
| C-H | O=C([CH]C(=O)c1cccs1)B(O)O + [H] (hydrogen atom) | 380.0 |
| C-B | O=[C]CC(=O)c1cccs1 + O[B]O | 395.0 |
| C-C | O=[C]CC(=O)B(O)O + [c]1cccs1 | 442.7 |
| O-H | [O]B(O)C(=O)CC(=O)c1cccs1 + [H] (hydrogen atom) | 459.8 |
| C-H | O=C(CC(=O)c1[c]ccs1)B(O)O + [H] (hydrogen atom) | 483.6 |
| C-H | O=C(CC(=O)c1c[c]cs1)B(O)O + [H] (hydrogen atom) | 486.2 |
| C-H | O=C(CC(=O)c1cc[c]s1)B(O)O + [H] (hydrogen atom) | 491.8 |
| B-O | O=C([B]O)CC(=O)c1cccs1 + [OH] (hydroxyl radical) | 624.8 |